## Vibrations (calculated, isolated molecules, harmonic)

### COc1ccc(C[P@@H]OC(F)(F)F)cc1, C9H10F3O2P

Vibrational wavenumbers, cm⁻¹: 23, 30, 32, 49, 61, 96, 158, 182, 199, 243, 261, 341, 359, 401, 423, 437, 456, 525, 539, 554, 630, 646, 653, 706, 733, 752, 771, 785, 828, 842, 852, 915, 950, 975, 983, 1008, 1031, 1081, 1111, 1142, 1183, 1196, 1197, 1209, 1214, 1246, 1260, 1289, 1308, 1337, 1350, 1454, 1473, 1480, 1507, 1517, 1554, 1628, 1664, 2430, 3023, 3061, 3092, 3123, 3160, 3174, 3175, 3208, 3222
Zero-point energy: 113.6 kcal/mol
Entropy at 298.15 K (vibrations below 60 cm^-1 counted as 60): 515.7 J/(mol K)
Rotational constants (GHz): 1.971, 0.173, 0.169

### COc1ccc(C[P@@H]S(C)(=O)=O)cc1, C9H13O3PS

Vibrational wavenumbers, cm⁻¹: 26, 47, 64, 96, 111, 137, 170, 210, 222, 243, 255, 282, 335, 350, 358, 381, 423, 433, 463, 521, 545, 553, 644, 667, 710, 732, 757, 799, 823, 834, 842, 851, 898, 957, 973, 978, 980, 1031, 1080, 1117, 1150, 1154, 1183, 1199, 1213, 1216, 1257, 1290, 1338, 1343, 1344, 1352, 1449, 1454, 1461, 1463, 1480, 1507, 1517, 1554, 1627, 1663, 2415, 3023, 3043, 3051, 3092, 3122, 3158, 3161, 3170, 3173, 3192, 3206, 3221
Zero-point energy: 131.7 kcal/mol
Entropy at 298.15 K (vibrations below 60 cm^-1 counted as 60): 509.0 J/(mol K)
Rotational constants (GHz): 1.116, 0.298, 0.269

### COc1ccc(C[P@@H]S)cc1, C8H11OPS

Vibrational wavenumbers, cm⁻¹: 41, 50, 90, 105, 159, 218, 244, 272, 319, 344, 369, 424, 440, 490, 521, 552, 644, 650, 710, 744, 756, 791, 827, 843, 849, 878, 949, 963, 975, 1031, 1083, 1121, 1162, 1183, 1196, 1214, 1222, 1257, 1289, 1337, 1353, 1452, 1456, 1480, 1506, 1518, 1553, 1628, 1664, 2395, 2653, 3022, 3037, 3090, 3099, 3161, 3170, 3180, 3206, 3220
Zero-point energy: 107.4 kcal/mol
Entropy at 298.15 K (vibrations below 60 cm^-1 counted as 60): 449.4 J/(mol K)
Rotational constants (GHz): 1.800, 0.405, 0.367